Calculated geometry (isolated molecules, Å, at the energy minimum)

18
C7H8N2S
H 0.9694 -2.2225 -0.0820
C -2.3439 -1.8758 -0.2528
N 0.0844 1.5302 1.3853
C 0.6358 0.6001 0.4093
C 0.8838 1.3662 -0.8999
H 1.5879 0.1512 0.7173
C -0.3273 -0.5209 0.1731
H -3.3595 -2.2112 -0.3765
H 0.7390 2.2798 1.5741
C -1.1996 -2.6166 -0.3242
C -0.0383 -1.8334 -0.0785
H -0.0561 1.7953 -1.2458
S -2.0236 -0.2348 0.1176
H -1.1854 -3.6748 -0.5319
H 1.2585 0.6867 -1.6636
H -0.0952 1.0541 2.2594
N 2.6171 3.2833 -0.4816
C 1.8529 2.4431 -0.6993

Structure: N#CC[C@@H](N)c1cccs1